## Isomers (calculated, isolated molecules, 298.15 K, machine-learned potential, ±0.013 eV)

### C12H22N2OS

{"isomer": "N[C@H]1CCN[C@H]2CS[C@H]3CCCCO[C@H]3[C@@H]12", "delta_h_relative_to_the_lowest_isomer_listed_ev": 0.321}
{"isomer": "N[C@H]1CCN[C@@H]2CS[C@H]3CCCCO[C@H]3[C@@H]12", "delta_h_relative_to_the_lowest_isomer_listed_ev": 0.292}
{"isomer": "N[C@H]1CCN[C@H]2CS[C@H]3CCCCO[C@@H]3[C@@H]12", "delta_h_relative_to_the_lowest_isomer_listed_ev": 0.069}
{"isomer": "N[C@H]1CCN[C@H]2CS[C@@H]3CCCCO[C@H]3[C@H]12", "delta_h_relative_to_the_lowest_isomer_listed_ev": 0.000}

### C16H24N4O2S

{"isomer": "CN[C@H]1N[C@@H]2NC[C@H](S)C[C@@]2(C(=O)OC)[C@H]1Cc1ccncc1", "delta_h_relative_to_the_lowest_isomer_listed_ev": 0.330}
{"isomer": "CN[C@H]1N[C@H]2NC[C@H](S)C[C@]2(C(=O)OC)[C@H]1Cc1ccncc1", "delta_h_relative_to_the_lowest_isomer_listed_ev": 0.132}
{"isomer": "CN[C@H]1N[C@H]2NC[C@H](S)C[C@]2(C(=O)OC)[C@@H]1Cc1ccncc1", "delta_h_relative_to_the_lowest_isomer_listed_ev": 0.017}
{"isomer": "CN[C@H]1N[C@H]2NC[C@H](S)C[C@@]2(C(=O)OC)[C@H]1Cc1ccncc1", "delta_h_relative_to_the_lowest_isomer_listed_ev": 0.000}